Geometry (computed, isolated molecules, Å, at the energy minimum):

17
C6H7ClF2O
O 2.1035 -1.0612 0.5881
H 2.2743 1.2132 -0.8887
H 0.3424 2.3112 0.1253
H -1.7989 1.1244 0.3496
H -1.3898 0.0526 -0.9909
C -0.9811 0.6183 -0.1551
C -0.2071 -0.3170 0.7730
H -0.1956 2.1381 -1.5488
C 0.0964 1.5896 -0.6578
F -1.9698 -1.6412 1.5714
C 1.3133 0.7109 -0.8900
C -0.7656 -1.7057 0.9424
F -0.9806 -2.2781 -0.2693
C 1.2137 -0.3488 0.2086
H -0.1090 -2.3590 1.5136
Cl 1.1777 -0.1639 -2.4454
H -0.1236 0.1165 1.7740
SMILES: O=C1[C@H](C(F)F)CC[C@@H]1Cl

21
C8H11ClO
C -1.3262 0.1262 -0.6659
H -1.8254 -0.0186 -2.7931
Cl -0.6809 2.0050 -2.4377
H 0.0079 -1.5974 -2.3973
H 0.4173 1.5653 1.0887
H -0.7864 1.0423 3.2040
C -0.9946 0.2607 -2.1551
C -0.0607 -0.3093 0.0758
H -1.1903 -0.6112 2.5670
H 1.6701 0.5288 2.9829
C 1.0334 -0.2997 -0.9972
H 1.5113 0.6801 -1.0228
H 1.8051 -1.0435 -0.8130
O -2.4131 0.3018 -0.1826
H 1.2630 -1.1277 2.3497
H -0.2542 -1.3411 0.3922
C -0.4956 0.2148 2.5763
C 0.2828 -0.5427 -2.3127
C 0.2184 0.5215 1.2956
H 0.8466 -0.2636 -3.1988
C 0.9715 -0.0916 2.4439
SMILES: O=C1[C@H](C2CC2)CC[C@@H]1Cl

16
C5H6ClNO3
Cl 0.2830 1.9252 2.0401
C -1.0622 0.0524 0.7448
H -1.2579 2.1693 0.2712
N -0.5888 -1.8851 -0.6579
C 1.1711 -0.1553 -0.2231
O -0.8434 -3.0257 -0.3222
O -2.1638 -0.2156 1.1257
O -0.8115 -1.3958 -1.7580
C -0.4871 1.4408 0.4935
C 0.5572 1.2085 -0.5794
C 0.0261 -0.9799 0.3598
H 0.2844 -1.6096 1.2038
H 0.0463 1.1419 -1.5403
H 1.2926 2.0068 -0.6220
H 1.9311 -0.0354 0.5462
H 1.6230 -0.6425 -1.0823
SMILES: O=C1[C@@H](Cl)CC[C@@H]1[N+](=O)[O-]

27
C12H10ClF3O
C 1.6182 0.3605 -0.5488
C -1.8537 -2.1685 0.9087
H -1.8089 -3.1270 -1.0948
H -2.3126 -1.2973 0.4353
C 1.7192 1.6434 -1.0646
C -0.6523 -1.7408 1.7639
O 0.8010 -2.5163 -1.4181
H -0.3456 -2.5778 2.3894
C 0.4555 -1.4363 0.7518
F 1.5466 4.0309 -2.4484
F 1.4564 4.7851 -0.4363
C 0.5303 -0.0090 0.2466
C -1.2322 -3.0179 -0.1830
C 0.8421 3.9771 -1.3139
C -0.3617 2.2267 -0.0021
H -2.6203 -2.6992 1.4665
H -0.8735 -0.9035 2.4207
C -0.4569 0.9379 0.5108
H 2.5624 1.9162 -1.6819
F -0.3565 4.5180 -1.5610
H 2.3814 -0.3703 -0.7758
C 0.7246 2.5769 -0.7916
H -1.1350 2.9513 0.2071
Cl -0.8845 -4.6709 0.4168
H 1.4422 -1.7177 1.1199
C 0.1257 -2.3571 -0.4386
H -1.3118 0.6858 1.1212
SMILES: O=C1[C@@H](Cl)CC[C@@H]1c1ccc(C(F)(F)F)cc1

24
C11H11ClO
C -2.3224 -1.9605 -0.8012
C 1.4051 1.3707 -0.5023
H 0.6848 2.0640 -0.9289
C 1.6244 1.5857 1.0021
O 1.6654 -1.9553 0.8059
C 0.9766 -0.0942 -0.6291
C -2.8057 0.3039 -0.1664
C -0.9692 -1.6561 -0.8569
H -4.3012 -1.2147 -0.4146
H 2.2144 2.4679 1.2350
C 2.2923 0.3015 1.4530
H -2.6550 -2.9634 -1.0285
H -0.2525 -2.4235 -1.1146
H 2.3504 1.5159 -1.0234
C -0.5151 -0.3656 -0.5717
C -1.4475 0.6082 -0.2214
C -3.2475 -0.9795 -0.4559
H -1.1296 1.6156 0.0074
H 0.6648 1.6640 1.5183
Cl 4.0382 0.3155 1.0410
H -3.5144 1.0745 0.1026
H 2.2196 0.0636 2.5083
C 1.6522 -0.7774 0.5730
H 1.3720 -0.5608 -1.5315
SMILES: O=C1[C@@H](Cl)CC[C@@H]1c1ccccc1

24
C11H11ClO
C -2.6303 -0.9221 1.0076
H -3.5213 -1.1985 -1.0117
Cl -3.1551 1.1062 -0.7355
H 4.0809 2.0629 -0.6666
C -0.3733 -0.8422 0.1417
C -2.7728 -0.6277 -0.4738
C 3.1872 1.4769 -0.5079
C 0.7832 1.2973 -0.5004
H 1.8520 3.0812 -1.0125
H -0.0927 -1.8941 0.2651
C 0.8714 -0.0384 -0.1037
H 4.2533 -0.3056 0.0317
C -1.2238 -0.4158 1.3468
C -1.3604 -0.8417 -1.0311
C 2.1297 -0.6044 0.0821
H -0.8440 -0.8206 2.2818
H -2.6807 -2.0056 1.1442
O -1.0947 -1.0170 -2.1890
C 1.9331 2.0495 -0.7004
H -1.2282 0.6714 1.4262
H -3.4163 -0.4649 1.6028
C 3.2836 0.1478 -0.1166
H 2.2082 -1.6416 0.3820
H -0.1888 1.7471 -0.6627
SMILES: O=C1[C@H](Cl)CC[C@@H]1c1ccccc1